**Bond dissociation enthalpy by substituent (computed, gas phase, 298.15 K, machine-learned potential, ±1.9 kJ/mol)**

substituent: molecule; product; bond dissociation enthalpy (kJ/mol)
acetyl: CC(=O)C(=O)C1CO1; CC(=O)C(=O)C1[CH]O1 + [H]; 433.4
allyl: C=CCC(=O)C1CO1; C=CCC(=O)C1[CH]O1 + [H]; 434.6
propynyl: CC#CC(=O)C1CO1; CC#CC(=O)C1[CH]O1 + [H]; 434.8
methoxycarbonyl: COC(=O)C(=O)C1CO1; COC(=O)C(=O)C1[CH]O1 + [H]; 434.8
carboxymethyl: O=C(O)CC(=O)C1CO1; O=C(O)CC(=O)C1[CH]O1 + [H]; 434.8
cyclopropyl: O=C(C1CC1)C1CO1; O=C(C1CC1)C1[CH]O1 + [H]; 435.5
isopropyl: CC(C)C(=O)C1CO1; CC(C)C(=O)C1[CH]O1 + [H]; 435.7
methoxy: COC(=O)C1CO1; COC(=O)C1[CH]O1 + [H]; 436.3
tert-butyl: CC(C)(C)C(=O)C1CO1; CC(C)(C)C(=O)C1[CH]O1 + [H]; 436.5
carboxy: O=C(O)C(=O)C1CO1; O=C(O)C(=O)C1[CH]O1 + [H]; 437.1
4-methylphenyl: Cc1ccc(C(=O)C2CO2)cc1; Cc1ccc(C(=O)C2[CH]O2)cc1 + [H]; 437.5
2-thienyl: O=C(c1cccs1)C1CO1; O=C(c1cccs1)C1[CH]O1 + [H]; 440.7